Calculated bonds broken and formed (isolated molecules, 298.15 K, bond dissociation enthalpies in kcal/mol, from a machine-learned potential, ±0.5 kcal/mol):

C=CC1CCC(C(C)(C)C)C1 + hydrogen fluoride (F) -> CC(C)(C)F + vinylcyclopentane (C=CC1CCCC1): ΔH 5.4 kcal/mol
  broken: C-C in C=CC1CCC(C(C)(C)C)C1 82.1, F-H in hydrogen fluoride (F) 136.3
  formed: C-F in CC(C)(C)F 116.8, C-H in vinylcyclopentane (C=CC1CCCC1) 96.2